Conformers, computed (gas phase, atoms numbered as in the SMILES, hydrogens last, from a machine-learned potential, ±0.1 kcal/mol)

CN[C@H]1C[C@H]2CCN[C@H]2[C@@H]1CCO

| conformer | shape | relative energy (kcal/mol) |
| --- | --- | --- |
| 1 | C1-N2-C3-C4 72°; C9-C10-C11-C12 50°; C10-C11-C12-O13 51°; C11-C12-O13-H33 -75°; hydrogen bond O13-H···N8 2.01 Å | 0.00 |
| 2 | C1-N2-C3-C4 -53°; C9-C10-C11-C12 171°; C10-C11-C12-O13 76°; C11-C12-O13-H33 -57°; hydrogen bond O13-H···N2 1.85 Å | 1.47 |
| 3 | C1-N2-C3-C4 64°; C9-C10-C11-C12 173°; C10-C11-C12-O13 74°; C11-C12-O13-H33 -63°; hydrogen bond O13-H···N2 1.84 Å | 1.52 |
| 4 | C1-N2-C3-C4 61°; C9-C10-C11-C12 54°; C10-C11-C12-O13 49°; C11-C12-O13-H33 -72°; hydrogen bond O13-H···N8 2.06 Å | 2.89 |
| 5 | C1-N2-C3-C4 -77°; C9-C10-C11-C12 84°; C10-C11-C12-O13 -65°; C11-C12-O13-H33 56°; hydrogen bond O13-H···N8 1.91 Å | 3.76 |

CN[C@H]1C[C@H]2CCN[C@@H]2[C@H]1CCO

| conformer | shape | relative energy (kcal/mol) |
| --- | --- | --- |
| 1 | C1-N2-C3-C4 61°; C9-C10-C11-C12 -61°; C10-C11-C12-O13 75°; C11-C12-O13-H33 -71°; hydrogen bond O13-H···N8 1.92 Å | 0.00 |
| 2 | C1-N2-C3-C4 148°; C9-C10-C11-C12 -56°; C10-C11-C12-O13 74°; C11-C12-O13-H33 -74°; hydrogen bond O13-H···N8 1.91 Å | 0.46 |
| 3 | C1-N2-C3-C4 59°; C9-C10-C11-C12 36°; C10-C11-C12-O13 55°; C11-C12-O13-H33 12°; hydrogen bond O13-H···N2 1.84 Å | 1.40 |
| 4 | C1-N2-C3-C4 -57°; C9-C10-C11-C12 -59°; C10-C11-C12-O13 75°; C11-C12-O13-H33 -72°; hydrogen bond O13-H···N8 1.92 Å | 1.62 |
| 5 | C1-N2-C3-C4 145°; C9-C10-C11-C12 37°; C10-C11-C12-O13 56°; C11-C12-O13-H33 16°; hydrogen bond O13-H···N2 1.87 Å | 2.04 |

CN[C@H]1C[C@H]2CCN[C@@H]2[C@@H]1CCO

| conformer | shape | relative energy (kcal/mol) |
| --- | --- | --- |
| 1 | C1-N2-C3-C4 69°; C9-C10-C11-C12 67°; C10-C11-C12-O13 -83°; C11-C12-O13-H33 57°; hydrogen bond O13-H···N8 1.82 Å | 0.00 |
| 2 | C1-N2-C3-C4 62°; C9-C10-C11-C12 -169°; C10-C11-C12-O13 -47°; C11-C12-O13-H33 73°; hydrogen bond O13-H···N2 2.08 Å | 1.21 |
| 3 | C1-N2-C3-C4 -54°; C9-C10-C11-C12 169°; C10-C11-C12-O13 63°; C11-C12-O13-H33 -64°; hydrogen bond O13-H···N2 1.97 Å | 2.01 |
| 4 | C1-N2-C3-C4 -65°; C9-C10-C11-C12 -53°; C10-C11-C12-O13 78°; C11-C12-O13-H33 -27°; hydrogen bond O13-H···N8 1.82 Å | 2.62 |
| 5 | C1-N2-C3-C4 68°; C9-C10-C11-C12 81°; C10-C11-C12-O13 62°; C11-C12-O13-H33 66° | 4.21 |